**Effects of one substituent (calculated, isolated molecules, 298.15 K, ±2 kJ/mol)**

Bond dissociation enthalpy:

| substituent | molecule | product | bond dissociation enthalpy (kJ/mol) |
| --- | --- | --- | --- |
| dimethylamino | CN(C)c1ccc(C2CC2)cc1 | CN(C)c1c[c]c(C2CC2)cc1 + [H] | 467 |
| isopropyl | CC(C)c1ccc(C2CC2)cc1 | CC(C)c1c[c]c(C2CC2)cc1 + [H] | 468 |
| methylthio | CSc1ccc(C2CC2)cc1 | CSc1c[c]c(C2CC2)cc1 + [H] | 468 |
| cyclopropyl | c1cc(C2CC2)ccc1C1CC1 | [c]1cc(C2CC2)ccc1C1CC1 + [H] | 468 |
| ethyl | CCc1ccc(C2CC2)cc1 | CCc1c[c]c(C2CC2)cc1 + [H] | 468 |
| methyl | (4-methylphenyl)cyclopropane (Cc1ccc(C2CC2)cc1) | Cc1c[c]c(C2CC2)cc1 + [H] | 468 |
| acetamido | CC(=O)Nc1ccc(C2CC2)cc1 | CC(=O)Nc1c[c]c(C2CC2)cc1 + [H] | 468 |
| methoxy | (4-methoxyphenyl)cyclopropane (COc1ccc(C2CC2)cc1) | COc1c[c]c(C2CC2)cc1 + [H] | 468 |
| phenyl | c1ccc(-c2ccc(C3CC3)cc2)cc1 | [c]1cc(-c2ccccc2)ccc1C1CC1 + [H] | 469 |
| H | cyclopropylbenzene (c1ccc(C2CC2)cc1) | [c]1ccccc1C1CC1 + [H] | 469 |
| mercapto | Sc1ccc(C2CC2)cc1 | Sc1c[c]c(C2CC2)cc1 + [H] | 469 |
| acetyl | CC(=O)c1ccc(C2CC2)cc1 | CC(=O)c1c[c]c(C2CC2)cc1 + [H] | 469 |
| aminomethyl | NCc1ccc(C2CC2)cc1 | NCc1c[c]c(C2CC2)cc1 + [H] | 469 |
| benzyl | c1ccc(Cc2ccc(C3CC3)cc2)cc1 | [c]1cc(Cc2ccccc2)ccc1C1CC1 + [H] | 469 |
| hydroxymethyl | OCc1ccc(C2CC2)cc1 | OCc1c[c]c(C2CC2)cc1 + [H] | 469 |
| hydroxy | Oc1ccc(C2CC2)cc1 | Oc1c[c]c(C2CC2)cc1 + [H] | 469 |
| vinyl | C=Cc1ccc(C2CC2)cc1 | C=Cc1c[c]c(C2CC2)cc1 + [H] | 469 |
| propynyl | CC#Cc1ccc(C2CC2)cc1 | CC#Cc1c[c]c(C2CC2)cc1 + [H] | 469 |
| bromo | Brc1ccc(C2CC2)cc1 | Brc1c[c]c(C2CC2)cc1 + [H] | 469 |
| dimethoxyphosphoryl | COP(=O)(OC)c1ccc(C2CC2)cc1 | COP(=O)(OC)c1c[c]c(C2CC2)cc1 + [H] | 469 |
| methylsulfinyl | CS(=O)c1ccc(C2CC2)cc1 | CS(=O)c1c[c]c(C2CC2)cc1 + [H] | 470 |
| 4-cyanophenyl | N#Cc1ccc(-c2ccc(C3CC3)cc2)cc1 | N#Cc1ccc(-c2c[c]c(C3CC3)cc2)cc1 + [H] | 470 |
| ethynyl | C#Cc1ccc(C2CC2)cc1 | C#Cc1c[c]c(C2CC2)cc1 + [H] | 470 |
| carbamoyl | NC(=O)c1ccc(C2CC2)cc1 | NC(=O)c1c[c]c(C2CC2)cc1 + [H] | 470 |
| chloro | (4-chlorophenyl)cyclopropane (Clc1ccc(C2CC2)cc1) | Clc1c[c]c(C2CC2)cc1 + [H] | 470 |
| methoxycarbonyl | COC(=O)c1ccc(C2CC2)cc1 | COC(=O)c1c[c]c(C2CC2)cc1 + [H] | 470 |
| fluoro | (4-fluorophenyl)cyclopropane (Fc1ccc(C2CC2)cc1) | Fc1c[c]c(C2CC2)cc1 + [H] | 470 |
| carboxymethyl | O=C(O)Cc1ccc(C2CC2)cc1 | O=C(O)Cc1c[c]c(C2CC2)cc1 + [H] | 470 |
| carboxy | O=C(O)c1ccc(C2CC2)cc1 | O=C(O)c1c[c]c(C2CC2)cc1 + [H] | 470 |
| formyl | O=Cc1ccc(C2CC2)cc1 | O=Cc1c[c]c(C2CC2)cc1 + [H] | 470 |
| tert-butyl | CC(C)(C)c1ccc(C2CC2)cc1 | CC(C)(C)c1c[c]c(C2CC2)cc1 + [H] | 470 |
| methylsulfonyl | CS(=O)(=O)c1ccc(C2CC2)cc1 | CS(=O)(=O)c1c[c]c(C2CC2)cc1 + [H] | 471 |
| nitroamino | O=[N+]([O-])Nc1ccc(C2CC2)cc1 | O=[N+]([O-])Nc1c[c]c(C2CC2)cc1 + [H] | 471 |
| amino | (4-aminophenyl)cyclopropane (Nc1ccc(C2CC2)cc1) | Nc1c[c]c(C2CC2)cc1 + [H] | 471 |
| methylsulfonyloxy | CS(=O)(=O)Oc1ccc(C2CC2)cc1 | CS(=O)(=O)Oc1c[c]c(C2CC2)cc1 + [H] | 471 |
| trifluoromethyl | (4-(trifluoromethyl)phenyl)cyclopropane (FC(F)(F)c1ccc(C2CC2)cc1) | FC(F)(F)c1c[c]c(C2CC2)cc1 + [H] | 471 |
| cyano | (4-cyanophenyl)cyclopropane (N#Cc1ccc(C2CC2)cc1) | N#Cc1c[c]c(C2CC2)cc1 + [H] | 471 |
| nitro | (4-nitrophenyl)cyclopropane (O=[N+]([O-])c1ccc(C2CC2)cc1) | O=[N+]([O-])c1c[c]c(C2CC2)cc1 + [H] | 472 |
| acetoxy | CC(=O)Oc1ccc(C2CC2)cc1 | CC(=O)Oc1c[c]c(C2CC2)cc1 + [H] | 473 |

Proton affinity:

| substituent | molecule | product | proton affinity (kJ/mol) |
| --- | --- | --- | --- |
| nitro | O=C(CO)C(O)[N+](=O)[O-] | O=C(CO)C([OH2+])[N+](=O)[O-] | 729 |
| fluoro | O=C(CO)C(O)F | O=C(CO)C([OH2+])F | 734 |
| cyano | N#CC(O)C(=O)CO | N#CC([OH2+])C(=O)CO | 735 |
| trifluoromethyl | O=C(CO)C(O)C(F)(F)F | O=C(CO)C([OH2+])C(F)(F)F | 745 |
| chloro | O=C(CO)C(O)Cl | O=C(CO)C([OH2+])Cl | 749 |
| difluoromethyl | O=C(CO)C(O)C(F)F | O=C(CO)C([OH2+])C(F)F | 771 |
| cyanomethyl | N#CCC(O)C(=O)CO | N#CCC([OH2+])C(=O)CO | 771 |
| methylsulfonyl | CS(=O)(=O)C(O)C(=O)CO | CS(=O)(=O)C([OH2+])C(=O)CO | 777 |
| carboxy | O=C(O)C(O)C(=O)CO | O=C(O)C([OH2+])C(=O)CO | 780 |
| 4-nitrophenyl | O=C(CO)C(O)c1ccc([N+](=O)[O-])cc1 | O=C(CO)C([OH2+])c1ccc([N+](=O)[O-])cc1 | 787 |
| hydroxy | O=C(CO)C(O)O | O=C(CO)C(O)[OH2+] | 788 |
| fluoromethyl | O=C(CO)C(O)CF | O=C(CO)C([OH2+])CF | 789 |
| 4-cyanophenyl | N#Cc1ccc(C(O)C(=O)CO)cc1 | N#Cc1ccc(C([OH2+])C(=O)CO)cc1 | 790 |
| acetoxy | CC(=O)OC(O)C(=O)CO | CC(=O)OC([OH2+])C(=O)CO | 792 |
| formyl | O=CC(O)C(=O)CO | O=CC([OH2+])C(=O)CO | 793 |
| phenoxy | O=C(CO)C(O)Oc1ccccc1 | O=C(CO)C([OH2+])Oc1ccccc1 | 793 |
| 4-pyridyl | O=C(CO)C(O)c1ccncc1 | O=C(CO)C([OH2+])c1ccncc1 | 795 |
| chloromethyl | O=C(CO)C(O)CCl | O=C(CO)C([OH2+])CCl | 796 |
| methylthio | CSC(O)C(=O)CO | CSC([OH2+])C(=O)CO | 797 |
| 4-(trifluoromethyl)phenyl | O=C(CO)C(O)c1ccc(C(F)(F)F)cc1 | O=C(CO)C([OH2+])c1ccc(C(F)(F)F)cc1 | 799 |
| vinyl | C=CC(O)C(=O)CO | C=CC([OH2+])C(=O)CO | 804 |
| methyl | CC(O)C(=O)CO | CC([OH2+])C(=O)CO | 804 |
| ethyl | CCC(O)C(=O)CO | CCC([OH2+])C(=O)CO | 808 |
| isopropenyl | C=C(C)C(O)C(=O)CO | C=C(C)C([OH2+])C(=O)CO | 809 |
| propynyl | CC#CC(O)C(=O)CO | CC#CC([OH2+])C(=O)CO | 810 |
| 4-chlorophenyl | O=C(CO)C(O)c1ccc(Cl)cc1 | O=C(CO)C([OH2+])c1ccc(Cl)cc1 | 810 |
| isopropyl | CC(C)C(O)C(=O)CO | CC(C)C([OH2+])C(=O)CO | 811 |
| 4-fluorophenyl | O=C(CO)C(O)c1ccc(F)cc1 | O=C(CO)C([OH2+])c1ccc(F)cc1 | 811 |
| methoxycarbonyl | COC(=O)C(O)C(=O)CO | COC(=O)C([OH2+])C(=O)CO | 812 |
| cyclobutyl | O=C(CO)C(O)C1CCC1 | O=C(CO)C([OH2+])C1CCC1 | 812 |
| hydroxymethyl | O=C(CO)C(O)CO | O=C(CO)C([OH2+])CO | 815 |
| tert-butyl | CC(C)(C)C(O)C(=O)CO | CC(C)(C)C([OH2+])C(=O)CO | 816 |
| cyclopropyl | O=C(CO)C(O)C1CC1 | O=C(CO)C([OH2+])C1CC1 | 817 |
| dimethylphosphino | CP(C)C(O)C(=O)CO | CP(C)C([OH2+])C(=O)CO | 817 |
| 2-thienyl | O=C(CO)C(O)c1cccs1 | O=C(CO)C([OH2+])c1cccs1 | 818 |
| phenyl | O=C(CO)C(O)c1ccccc1 | O=C(CO)C([OH2+])c1ccccc1 | 820 |
| 4-methoxyphenyl | COc1ccc(C(O)C(=O)CO)cc1 | COc1ccc(C([OH2+])C(=O)CO)cc1 | 834 |
| carboxymethyl | O=C(O)CC(O)C(=O)CO | O=C(O)CC([OH2+])C(=O)CO | 843 |
| 4-aminophenyl | Nc1ccc(C(O)C(=O)CO)cc1 | Nc1ccc(C([OH2+])C(=O)CO)cc1 | 844 |
| 2-hydroxyethyl | O=C(CO)C(O)CCO | O=C(CO)C([OH2+])CCO | 864 |